Calculated deprotonation enthalpies (isolated molecules, 298.15 K, machine-learned potential, ±2 kJ/mol)

CN=C(Cc1cccs1)C(=O)O:

ion formed: atom, deprotonation enthalpy (kJ/mol)
- CN=C(Cc1cccs1)C(=O)[O-]: O, 1406

CN=C(Cc1ccncc1)C(=O)O:

- CN=C(Cc1ccncc1)C(=O)[O-]: O, 1393